## Enthalpies of homolysis (calculated, isolated molecules, 298.15 K, some bonds left out, from a machine-learned potential, ±0.5 kcal/mol)

### O=C(NCCO)NCCO

| bond | radicals formed | enthalpy of homolysis (kcal/mol) |
| --- | --- | --- |
| O-H | [O]CCNC(=O)NCCO + hydrogen atom, [H] | 106.2 |
| N-H | O=C([N]CCO)NCCO + hydrogen atom, [H] | 102.6 |
| C-O | [CH2]CNC(=O)NCCO + hydroxyl radical, [OH] | 96.5 |
| C-N | O=[C]NCCO + [NH]CCO | 94.9 |
| C-H | O=C(N[CH]CO)NCCO + hydrogen atom, [H] | 94.6 |
| C-N | [NH]C(=O)NCCO + [CH2]CO | 93.5 |
| C-H | O=C(NC[CH]O)NCCO + hydrogen atom, [H] | 92.3 |
| C-C | [CH2]NC(=O)NCCO + [CH2]O | 82.3 |

### COc1ccc(C2OC2C(N)=O)cc1

| bond | radicals formed | enthalpy of homolysis (kcal/mol) |
| --- | --- | --- |
| N-H | COc1ccc(C2OC2C([NH])=O)cc1 + hydrogen atom, [H] | 114.8 |
| C-H | COc1c[c]c(C2OC2C(N)=O)cc1 + hydrogen atom, [H] | 112.9 |
| C-H | COc1[c]cc(C2OC2C(N)=O)cc1 + hydrogen atom, [H] | 112.9 |
| C-C | COc1cc[c]cc1 + NC(=O)C1[CH]O1 | 112.0 |
| C-N | COc1ccc(C2OC2[C]=O)cc1 + amino radical, [NH2] | 102.5 |
| C-O | methoxy radical, C[O] + NC(=O)C1OC1c1cc[c]cc1 | 102.3 |
| C-H | COc1ccc(C2O[C]2C(N)=O)cc1 + hydrogen atom, [H] | 102.2 |
| C-H | [CH2]Oc1ccc(C2OC2C(N)=O)cc1 + hydrogen atom, [H] | 97.8 |
| C-H | COc1ccc([C]2OC2C(N)=O)cc1 + hydrogen atom, [H] | 97.8 |
| C-C | COc1ccc(C2[CH]O2)cc1 + N[C]=O | 93.8 |
| C-O | methyl radical, [CH3] + NC(=O)C1OC1c1ccc([O])cc1 | 65.1 |

### NC(N)C(=O)NCS

| bond | radicals formed | enthalpy of homolysis (kcal/mol) |
| --- | --- | --- |
| N-H | NC(N)C(=O)[N]CS + hydrogen atom, [H] | 111.4 |
| N-H | [NH]C(N)C(=O)NCS + hydrogen atom, [H] | 100.8 |
| C-N | NC(N)[C]=O + [NH]CS | 99.8 |
| C-N | [NH]C(=O)C(N)N + [CH2]S | 94.0 |
| C-H | NC(N)C(=O)N[CH]S + hydrogen atom, [H] | 91.7 |
| S-H | NC(N)C(=O)NC[S] + hydrogen atom, [H] | 88.4 |
| C-C | N[CH]N + O=[C]NCS | 84.6 |
| C-H | N[C](N)C(=O)NCS + hydrogen atom, [H] | 80.9 |
| C-N | amino radical, [NH2] + N[CH]C(=O)NCS | 77.4 |
| C-S | [CH2]NC(=O)C(N)N + sulfanyl radical, [SH] | 68.4 |

### C#CCC=Cc1cccc(S)c1

| bond | radicals formed | enthalpy of homolysis (kcal/mol) |
| --- | --- | --- |
| C-H | [C]#CCC=Cc1cccc(S)c1 + hydrogen atom, [H] | 133.4 |
| C-C | [CH]=CCC#C + Sc1c[c]ccc1 | 117.4 |
| C-H | C#CCC=Cc1cc[c]c(S)c1 + hydrogen atom, [H] | 113.2 |
| C-H | C#CCC=Cc1c[c]cc(S)c1 + hydrogen atom, [H] | 112.6 |
| C-H | C#CCC=Cc1[c]ccc(S)c1 + hydrogen atom, [H] | 112.6 |
| C-H | C#CCC=Cc1[c]c(S)ccc1 + hydrogen atom, [H] | 112.5 |
| C-H | C#CC[C]=Cc1cccc(S)c1 + hydrogen atom, [H] | 109.3 |
| C-C | [C]#C + [CH2]C=Cc1cccc(S)c1 | 105.7 |
| C-H | C#CCC=[C]c1cccc(S)c1 + hydrogen atom, [H] | 104.8 |
| C-C | C#C[CH2] + [CH]=Cc1cccc(S)c1 | 89.6 |
| C-S | C#CCC=Cc1c[c]ccc1 + sulfanyl radical, [SH] | 87.6 |
| S-H | C#CCC=Cc1cccc([S])c1 + hydrogen atom, [H] | 80.4 |
| C-H | C#C[CH]C=Cc1cccc(S)c1 + hydrogen atom, [H] | 75.3 |

### OB(O)n1ncnn1

| bond | radicals formed | enthalpy of homolysis (kcal/mol) |
| --- | --- | --- |
| B-O | hydroxyl radical, [OH] + O[B]n1ncnn1 | 152.3 |
| B-N | O[B]O + C1=N[N]N=N1 | 134.3 |
| O-H | [O]B(O)n1ncnn1 + hydrogen atom, [H] | 121.1 |
| C-H | OB(O)n1n[c]nn1 + hydrogen atom, [H] | 120.6 |

### Cc1ccc(C2CC2)cc1O

| bond | radicals formed | enthalpy of homolysis (kcal/mol) |
| --- | --- | --- |
| C-H | Cc1c[c]c(C2CC2)cc1O + hydrogen atom, [H] | 112.9 |
| C-H | Cc1ccc(C2CC2)[c]c1O + hydrogen atom, [H] | 112.7 |
| C-C | Cc1cc[c]cc1O + [CH]1CC1 | 112.6 |
| C-H | Cc1[c]cc(C2CC2)cc1O + hydrogen atom, [H] | 112.4 |
| C-O | Cc1[c]cc(C2CC2)cc1 + hydroxyl radical, [OH] | 111.6 |
| C-H | Cc1ccc(C2[CH]C2)cc1O + hydrogen atom, [H] | 108.1 |
| C-C | methyl radical, [CH3] + Oc1[c]ccc(C2CC2)c1 | 104.4 |
| C-H | Cc1ccc([C]2CC2)cc1O + hydrogen atom, [H] | 97.4 |
| C-H | [CH2]c1ccc(C2CC2)cc1O + hydrogen atom, [H] | 90.3 |
| O-H | Cc1ccc(C2CC2)cc1[O] + hydrogen atom, [H] | 85.3 |

### C#CNC(=O)c1nc(C#C)c[nH]1

| bond | radicals formed | enthalpy of homolysis (kcal/mol) |
| --- | --- | --- |
| C-C | C#CNC(=O)c1n[c]c[nH]1 + [C]#C | 144.4 |
| C-H | [C]#Cc1c[nH]c(C(=O)NC#C)n1 + hydrogen atom, [H] | 130.2 |
| C-N | [C]#C + C#Cc1c[nH]c(C([NH])=O)n1 | 128.7 |
| C-H | [C]#CNC(=O)c1nc(C#C)c[nH]1 + hydrogen atom, [H] | 125.3 |
| C-H | C#CNC(=O)c1nc(C#C)[c][nH]1 + hydrogen atom, [H] | 121.8 |
| C-C | C#CN[C]=O + C#Cc1c[nH][c]n1 | 113.6 |
| N-H | C#CNC(=O)C1=NC(C#C)=C[N]1 + hydrogen atom, [H] | 99.8 |
| N-H | C#C[N]C(=O)c1nc(C#C)c[nH]1 + hydrogen atom, [H] | 98.0 |
| C-N | C#C[NH] + C#Cc1c[nH]c([C]=O)n1 | 84.4 |

### C#CCOC(=O)C(O)O

| bond | radicals formed | enthalpy of homolysis (kcal/mol) |
| --- | --- | --- |
| C-H | [C]#CCOC(=O)C(O)O + hydrogen atom, [H] | 133.8 |
| C-C | [C]#C + [CH2]OC(=O)C(O)O | 121.0 |
| O-H | C#CCOC(=O)C([O])O + hydrogen atom, [H] | 106.8 |
| C-O | C#CC[O] + O=[C]C(O)O | 100.7 |
| C-C | C#CCO[C]=O + O[CH]O | 90.3 |
| C-H | C#C[CH]OC(=O)C(O)O + hydrogen atom, [H] | 87.8 |
| C-O | C#CCOC(=O)[CH]O + hydroxyl radical, [OH] | 84.2 |
| C-H | C#CCOC(=O)[C](O)O + hydrogen atom, [H] | 81.6 |